Computed enthalpies of isomers of C9H12N2O2 (isolated molecules, 298.15 K, ±2 kJ/mol)

isomer: ΔH relative to the lowest isomer listed (kJ/mol)
C[C@H](CCC#N)OC(=O)CCC#N: 0.0
C/N=C(\Cc1ccco1)NC(C)=O: 56.1
C/N=C(/CNC(C)=O)c1ccco1: 69.3
CO/C(CO)=N/Cc1ccncc1: 106.7
Nc1ccc(CCC[N+](=O)[O-])cc1: 227.9
N#CCCC(=O)O/N=C/C1CCC1: 237.7
N#CC/C=N\OC(=O)CC1CCC1: 251.5
NCCCc1ccc([N+](=O)[O-])cc1: 255.0